Reaction enthalpies from bond strengths (computed, gas phase, 298.15 K, bond dissociation enthalpies in kJ/mol, ±2 kJ/mol):

Nc1cc[nH]n1 + ClCl (chlorine) → Clc1cc[nH]n1 + NCl; broken C-N in Nc1cc[nH]n1 456, Cl-Cl in ClCl (chlorine) 242; formed C-Cl in Clc1cc[nH]n1 417, N-Cl in NCl 256; ΔH 698 - 673 = 25 kJ/mol

CN(C)c1cc(C(=O)O)n[nH]1 + O (water) → OO (hydrogen peroxide) + CN(C)c1cc(C=O)n[nH]1; broken O-C in CN(C)c1cc(C(=O)O)n[nH]1 460, O-H in O (water) 496; formed O-O in OO (hydrogen peroxide) 210, C-H in CN(C)c1cc(C=O)n[nH]1 386; ΔH 956 - 596 = 360 kJ/mol